Computed bond lengths and angles (isolated molecules, atoms numbered as in the SMILES, hydrogens last)

C=C/C(O)=C/C(=O)Cc1ccc(F)cc1:

bond: length (Å)
- C1=C2: 1.336
- C2-C3: 1.459
- C3-O4: 1.326
- C3=C5: 1.366
- C5-C6: 1.442
- C6=O7: 1.239
- C6-C8: 1.512
- C8-C9: 1.510
- C9:C10: 1.396
- C10:C11: 1.388
- C11:C12: 1.384
- C12-F13: 1.343
- C12:C14: 1.381
- C14:C15: 1.392
- C15:C9: 1.392
- C1-H16: 1.079
- C1-H17: 1.080
- C2-H18: 1.081
- O4-H19: 0.991
- C5-H20: 1.079
- C8-H21: 1.089
- C8-H22: 1.090
- C10-H23: 1.082
- C11-H24: 1.080
- C14-H25: 1.080
- C15-H26: 1.082

angle: value (degrees)
- C1-C2-C3: 122.8
- C2-C3-O4: 115.8
- C2-C3-C5: 121.9
- O4-C3-C5: 122.3
- C3-C5-C6: 120.9
- C5-C6-O7: 122.1
- C5-C6-C8: 118.2
- O7-C6-C8: 119.7
- C6-C8-C9: 109.9
- C8-C9-C10: 119.8
- C8-C9-C15: 121.3
- C10-C9-C15: 118.9
- C9-C10-C11: 120.9
- C10-C11-C12: 118.5

C=C/C(O)=C\C(=O)Cc1ccc(F)cc1:

bond: length (Å)
- C1=C2: 1.338
- C2-C3: 1.460
- C3-O4: 1.355
- C3=C5: 1.352
- C5-C6: 1.466
- C6=O7: 1.220
- C6-C8: 1.521
- C8-C9: 1.509
- C9:C10: 1.397
- C10:C11: 1.388
- C11:C12: 1.384
- C12-F13: 1.344
- C12:C14: 1.381
- C14:C15: 1.392
- C15:C9: 1.392
- C1-H16: 1.083
- C1-H17: 1.079
- C2-H18: 1.079
- O4-H19: 0.960
- C5-H20: 1.082
- C8-H21: 1.088
- C8-H22: 1.090
- C10-H23: 1.082
- C11-H24: 1.080
- C14-H25: 1.080
- C15-H26: 1.082

angle: value (degrees)
- C1-C2-C3: 123.8
- C2-C3-O4: 118.2
- C2-C3-C5: 125.2
- O4-C3-C5: 116.6
- C3-C5-C6: 126.3
- C5-C6-O7: 125.3
- C5-C6-C8: 114.5
- O7-C6-C8: 120.1
- C6-C8-C9: 109.9
- C8-C9-C10: 119.7
- C8-C9-C15: 121.5
- C10-C9-C15: 118.8
- C9-C10-C11: 121.0
- C10-C11-C12: 118.5

Cc1cccc(CCl)c1:

bond: length (Å)
- C1-C2: 1.503
- C2:C3: 1.395
- C3:C4: 1.390
- C4:C5: 1.389
- C5:C6: 1.393
- C6-C7: 1.493
- C7-Cl8: 1.800
- C6:C9: 1.393
- C9:C2: 1.393
- C1-H10: 1.088
- C1-H11: 1.088
- C1-H12: 1.091
- C3-H13: 1.082
- C4-H14: 1.081
- C5-H15: 1.082
- C7-H16: 1.085
- C7-H17: 1.085
- C9-H18: 1.084

angle: value (degrees)
- C1-C2-C3: 120.9
- C1-C2-C9: 120.7
- C3-C2-C9: 118.4
- C2-C3-C4: 120.8
- C3-C4-C5: 120.1
- C4-C5-C6: 119.9
- C5-C6-C7: 120.3
- C5-C6-C9: 119.5
- C7-C6-C9: 120.2
- C6-C7-Cl8: 111.3
- C6-C9-C2: 121.3

CNc1nc2cnncc2c(N)c1OC:

bond: length (Å)
- C1-N2: 1.448
- N2-C3: 1.358
- C3:N4: 1.321
- N4:C5: 1.354
- C5:C6: 1.418
- C6:N7: 1.311
- N7:N8: 1.359
- N8:C9: 1.314
- C9:C10: 1.410
- C10:C11: 1.428
- C11-N12: 1.378
- C11:C13: 1.369
- C13-O14: 1.377
- O14-C15: 1.434
- C13:C3: 1.427
- C10:C5: 1.400
- C1-H16: 1.091
- C1-H17: 1.086
- C1-H18: 1.086
- N2-H19: 1.005
- C6-H20: 1.082
- C9-H21: 1.084
- N12-H22: 1.008
- N12-H23: 1.005
- C15-H24: 1.086
- C15-H25: 1.090
- C15-H26: 1.090

angle: value (degrees)
- C1-N2-C3: 120.6
- N2-C3-N4: 119.1
- N2-C3-C13: 117.5
- N4-C3-C13: 123.5
- C3-N4-C5: 116.0
- N4-C5-C6: 119.4
- N4-C5-C10: 125.1
- C6-C5-C10: 115.4
- C5-C6-N7: 124.8
- C6-N7-N8: 119.6
- N7-N8-C9: 118.8
- N8-C9-C10: 124.8
- C9-C10-C11: 125.3
- C9-C10-C5: 116.6